## Calculated vibrations (isolated molecules, harmonic)

### O=C(F)Cc1ccccc1, C8H7FO

Vibrational wavenumbers, cm⁻¹: 20, 42, 90, 233, 301, 409, 416, 478, 518, 609, 628, 702, 720, 765, 851, 858, 863, 935, 959, 989, 1008, 1020, 1051, 1099, 1134, 1175, 1201, 1224, 1256, 1329, 1336, 1366, 1481, 1491, 1534, 1636, 1654, 1891, 3080, 3145, 3177, 3181, 3191, 3201, 3211
Zero-point energy: 82.1 kcal/mol
Entropy at 298.15 K (vibrations below 60 cm^-1 counted as 60): 386.5 J/(mol K)
Rotational constants (GHz): 2.965, 0.841, 0.739

### O=C(F)Cc1cccs1, C6H5FOS

Vibrational wavenumbers, cm⁻¹: 25, 54, 96, 268, 285, 344, 491, 531, 574, 604, 661, 712, 731, 768, 838, 873, 893, 917, 943, 1064, 1099, 1118, 1174, 1231, 1293, 1370, 1402, 1453, 1484, 1586, 1907, 3060, 3105, 3210, 3229, 3258
Zero-point energy: 61.0 kcal/mol
Entropy at 298.15 K (vibrations below 60 cm^-1 counted as 60): 382.7 J/(mol K)
Rotational constants (GHz): 3.466, 0.810, 0.754

### C#CCCC(N)=O, C5H7NO

Vibrational wavenumbers, cm⁻¹: 11, 76, 92, 122, 243, 332, 399, 504, 507, 613, 627, 643, 651, 790, 870, 962, 1041, 1073, 1105, 1191, 1253, 1322, 1348, 1430, 1474, 1486, 1629, 1770, 2177, 3049, 3075, 3090, 3119, 3466, 3613, 3754
Zero-point energy: 69.9 kcal/mol
Entropy at 298.15 K (vibrations below 60 cm^-1 counted as 60): 377.8 J/(mol K)
Rotational constants (GHz): 8.640, 1.211, 1.076

### CC(=O)NCC(N)=O, C4H8N2O2

Vibrational wavenumbers, cm⁻¹: 43, 52, 94, 154, 248, 286, 377, 412, 442, 469, 540, 608, 638, 684, 769, 863, 901, 1001, 1035, 1063, 1120, 1149, 1266, 1312, 1358, 1410, 1412, 1471, 1480, 1495, 1563, 1630, 1727, 1769, 3062, 3079, 3149, 3150, 3160, 3532, 3667, 3707
Zero-point energy: 82.0 kcal/mol
Entropy at 298.15 K (vibrations below 60 cm^-1 counted as 60): 390.1 J/(mol K)
Rotational constants (GHz): 4.416, 1.233, 1.096

### C[Si](C)(C)CC(N)=O, C5H13NOSi

Vibrational wavenumbers, cm⁻¹: 24, 72, 111, 150, 164, 168, 176, 181, 219, 223, 257, 271, 417, 508, 581, 604, 671, 681, 687, 703, 720, 734, 801, 826, 868, 880, 881, 902, 1058, 1155, 1168, 1290, 1291, 1297, 1361, 1455, 1457, 1461, 1462, 1469, 1472, 1478, 1627, 1749, 3026, 3027, 3029, 3048, 3108, 3109, 3109, 3111, 3111, 3115, 3126, 3604, 3743
Zero-point energy: 110.1 kcal/mol
Entropy at 298.15 K (vibrations below 60 cm^-1 counted as 60): 446.4 J/(mol K)
Rotational constants (GHz): 2.456, 1.098, 1.010

### NC(=O)CBr, C2H4BrNO

Vibrational wavenumbers, cm⁻¹: 35, 211, 290, 360, 500, 533, 663, 707, 872, 898, 1103, 1182, 1250, 1397, 1452, 1620, 1765, 3121, 3189, 3602, 3741
Zero-point energy: 40.7 kcal/mol
Entropy at 298.15 K (vibrations below 60 cm^-1 counted as 60): 331.8 J/(mol K)
Rotational constants (GHz): 9.683, 1.548, 1.346